**Geometry, calculated (isolated molecules, Å, at the energy minimum)**

OB(O)c1nnnn1CCC[C@H]1CCC[C@@H]2CCO[C@H]12, C12H21BN4O3

41
OB(O)c1nnnn1CCC[C@H]1CCC[C@@H]2CCO[C@H]12 C12H21BN4O3
H -2.660 -2.121 1.684
H -3.654 0.492 -0.894
H 0.262 3.008 -4.183
H 0.491 -1.184 -0.591
C -0.675 -2.285 2.460
C 1.462 -0.337 1.123
H -3.056 1.522 1.158
H -3.981 0.187 1.852
H 1.259 1.491 -0.010
C 0.260 -1.029 0.462
N 3.935 2.951 -2.954
O -0.237 2.296 -3.772
H 0.891 -2.974 1.128
H 2.227 -0.475 -1.434
N 2.952 1.386 -1.926
C 2.059 1.926 -2.777
H 2.745 1.393 0.909
C -3.122 0.437 1.231
H -0.655 0.912 0.310
C -1.813 -0.143 1.766
H -0.718 -2.939 0.427
C -2.000 -1.545 2.339
C 2.052 0.811 0.300
C -0.034 -2.396 1.083
C 2.782 0.321 -0.947
H -3.793 -1.111 -0.159
H -0.012 -1.753 3.148
H 2.241 -1.083 1.306
O -1.873 -0.503 -0.557
N 4.113 2.041 -2.049
H 3.781 -0.036 -0.708
H -0.834 -3.278 2.882
C -3.216 -0.186 -0.162
H -1.367 0.505 2.523
N 2.670 2.908 -3.425
H 1.177 0.047 2.105
H -2.502 -1.470 3.305
H -0.842 0.299 -2.220
C -0.966 -0.122 0.495
B 0.549 1.549 -2.965
O 0.104 0.487 -2.264

Rotational constants (GHz): 0.654, 0.202, 0.168

OB(O)c1nnnn1CCC[C@H]1CCC[C@@H]2CCO[C@@H]12, C12H21BN4O3

41
OB(O)c1nnnn1CCC[C@H]1CCC[C@@H]2CCO[C@@H]12 C12H21BN4O3
C -1.382 0.541 0.594
B 1.466 -2.345 1.340
H -2.688 0.322 2.289
N 0.701 -0.286 4.256
H 0.382 2.164 -0.582
C -2.328 -0.286 1.459
C -0.079 1.976 -2.664
H -1.393 -2.247 1.256
H 0.092 3.022 -2.922
N -0.520 -0.460 3.867
C 2.237 1.562 -1.460
H 3.211 -1.944 2.030
H 2.685 2.543 -1.315
C 0.715 1.568 -1.439
H -1.888 2.441 -1.607
H -2.162 1.952 -3.263
H 3.412 -0.040 -0.510
C -0.993 -0.149 -0.720
O 2.817 -2.452 1.313
O 1.390 -0.217 -0.109
H -1.114 -1.229 -0.602
H -1.676 -0.380 -2.750
H -2.912 0.206 -1.655
H 1.217 -3.554 -0.141
C -1.566 1.735 -2.376
H -1.857 1.502 0.386
H -2.368 -2.046 2.714
C 0.446 0.112 -1.119
H 2.595 1.156 -2.407
H 0.662 -0.484 -2.020
O 0.685 -3.062 0.487
H -0.483 0.764 1.172
C 0.814 -1.510 2.496
C -1.855 0.302 -1.913
H 0.240 1.375 -3.521
H -3.202 -0.597 0.881
H 2.741 1.141 0.630
N 1.555 -0.925 3.427
C 2.558 0.605 -0.302
C -1.685 -1.545 2.032
N -0.470 -1.230 2.770

Rotational constants (GHz): 0.520, 0.283, 0.235

CS(=O)(=O)c1ccc(CF)s1, C6H7FO2S2

18
CS(=O)(=O)c1ccc(CF)s1 C6H7FO2S2
C -0.109 0.716 0.044
O -1.212 2.494 -1.454
C 0.226 -0.901 1.649
H -2.405 -2.851 0.935
H 1.282 2.688 -2.756
O 0.706 3.147 0.001
S -1.214 -0.502 -0.434
C 0.591 0.381 1.172
H 2.132 1.503 -1.721
C -1.325 -2.853 1.071
C -0.733 -1.502 0.875
H 0.752 0.982 -2.747
C 1.178 1.787 -2.155
S 0.056 2.205 -0.858
H 1.312 1.042 1.627
F -0.796 -3.751 0.153
H 0.645 -1.367 2.528
H -1.085 -3.216 2.069

Rotational constants (GHz): 2.131, 0.464, 0.431

C/N=C(/CC(C)(C)C)C(=O)OC, C9H17NO2

29
C/N=C(/CC(C)(C)C)C(=O)OC C9H17NO2
H -1.466 -1.530 0.946
H 0.082 0.776 -1.638
H 3.440 0.703 0.844
H 0.941 -2.719 -0.656
C 0.845 -1.638 -0.537
C 3.070 1.677 0.533
H -1.715 1.220 3.070
C -1.511 1.982 2.319
H -2.302 2.727 2.378
H -0.701 -2.724 -2.509
C -0.542 -1.186 -0.993
C -1.605 -1.815 -0.097
O 1.722 1.561 0.059
H -1.555 -2.903 -0.161
H 1.628 -1.163 -1.130
H 3.116 2.362 1.375
H 3.641 2.057 -0.306
O 1.155 0.830 2.105
H -1.744 -1.327 -2.793
H 1.022 -1.412 0.515
H -0.553 2.443 2.557
H -1.658 0.624 -1.343
H -2.604 -1.499 -0.398
C -0.671 0.351 -0.970
C -0.538 0.980 0.390
H -0.007 -1.210 -3.097
N -1.581 1.366 1.006
C -0.762 -1.637 -2.435
C 0.853 1.105 0.971

Rotational constants (GHz): 1.163, 0.720, 0.535

CC(=O)OC1C=CC=C1, C7H8O2

17
CC(=O)OC1C=CC=C1 C7H8O2
C 1.196 0.697 2.158
H 0.555 -1.527 0.240
H 1.890 1.302 2.722
H -0.607 0.068 -3.857
O 0.972 -0.733 -2.005
H 2.081 0.646 0.170
H -0.347 0.188 3.743
C -0.109 -0.236 -1.818
C 0.160 -0.540 0.496
O -0.651 -0.076 -0.595
H -1.583 -1.146 1.834
C 1.301 0.374 0.861
C -0.658 -0.599 1.754
H -2.010 -0.159 -2.778
C -0.026 0.088 2.718
C -1.025 0.289 -2.882
H -1.137 1.365 -2.760

Rotational constants (GHz): 4.398, 1.014, 0.914

OC[C@H](CC(F)(F)F)c1ccco1, C8H9F3O2

22
OC[C@H](CC(F)(F)F)c1ccco1 C8H9F3O2
C -0.132 -0.886 -0.317
F 1.031 -2.050 2.056
C -0.861 -1.104 1.010
H -1.596 -0.320 1.179
H 0.657 -1.633 -0.421
C 0.046 -1.150 2.208
C 0.529 0.446 -0.413
H -1.971 0.636 -1.336
F 0.629 0.027 2.462
H 0.022 3.591 -0.325
H -0.582 -0.929 -2.422
H -1.473 -2.123 -1.466
H -1.392 -2.055 0.982
O -2.261 -0.279 -1.387
C 1.802 0.840 -0.661
H 2.645 0.189 -0.809
C -1.111 -1.095 -1.479
F -0.634 -1.496 3.309
C 1.793 2.274 -0.663
C 0.515 2.642 -0.421
H 2.625 2.935 -0.820
O -0.278 1.542 -0.268

Rotational constants (GHz): 1.065, 0.629, 0.487